Geometry (computed, isolated molecules, Å, at the energy minimum)

36
C16H18O2
C 2.39 0.19 -0.84
H 2.53 0.34 3.14
C 1.00 0.03 -1.04
H -4.03 0.42 1.71
C 0.09 -0.19 0.02
H 4.31 0.51 -1.66
C 3.31 0.90 2.62
C -2.96 -1.90 0.72
C 3.26 0.39 -1.87
O 2.42 2.25 0.83
H -1.09 0.39 2.50
C 2.83 1.20 1.23
H -3.85 0.60 -0.04
H -2.35 -0.71 3.06
C -2.26 -0.55 0.92
C 2.77 0.45 -3.19
H -3.69 -2.07 1.51
H 3.46 0.61 -4.00
H -2.83 1.54 1.04
C 0.52 0.09 -2.38
C -0.87 -0.07 -2.59
H 4.20 0.28 2.59
O 2.89 0.08 0.46
H -3.49 -1.94 -0.24
H 1.05 0.34 -4.45
H 0.49 -0.24 1.02
C -1.59 -0.56 2.30
C 1.43 0.30 -3.44
H -2.78 -0.37 -1.74
H -1.25 -0.02 -3.60
C -1.73 -0.27 -1.54
H -2.24 -2.72 0.73
H -0.87 -1.37 2.38
C -3.30 0.57 0.90
H 3.49 1.83 3.14
C -1.26 -0.33 -0.20

Structure: CC(=O)Oc1cccc2ccc(C(C)(C)C)cc12